# Vibrations (calculated, gas phase, harmonic)

## C=C[C@@H](S/C=C/CCO)C(F)F, C8H12F2OS

Vibrational wavenumbers, cm⁻¹: 25, 39, 65, 66, 86, 101, 157, 169, 198, 250, 269, 293, 355, 380, 408, 426, 440, 498, 516, 582, 650, 795, 828, 842, 876, 921, 952, 957, 978, 1014, 1018, 1086, 1092, 1116, 1123, 1146, 1164, 1202, 1217, 1223, 1281, 1291, 1318, 1323, 1357, 1381, 1390, 1426, 1430, 1463, 1482, 1520, 1669, 1688, 3007, 3045, 3070, 3093, 3100, 3109, 3145, 3146, 3151, 3156, 3242, 3778
Zero-point energy: 500 kJ/mol
Entropy at 298.15 K (vibrations below 60 cm^-1 counted as 60): 498.4 J/(mol K)
Rotational constants (GHz): 1.554, 0.392, 0.325

## C=C[C@@H](S/C=C\CCO)C(F)F, C8H12F2OS

Vibrational wavenumbers, cm⁻¹: 20, 37, 47, 67, 75, 106, 124, 199, 214, 230, 261, 284, 354, 378, 384, 417, 519, 539, 571, 616, 720, 747, 781, 832, 866, 898, 916, 942, 956, 1008, 1014, 1015, 1086, 1103, 1112, 1159, 1184, 1191, 1220, 1228, 1272, 1309, 1326, 1342, 1382, 1387, 1400, 1411, 1424, 1465, 1484, 1518, 1655, 1688, 3008, 3039, 3064, 3094, 3104, 3109, 3146, 3150, 3171, 3182, 3243, 3813
Zero-point energy: 500 kJ/mol
Entropy at 298.15 K (vibrations below 60 cm^-1 counted as 60): 499.8 J/(mol K)
Rotational constants (GHz): 1.508, 0.381, 0.331

## NCOC(=O)OCBr, C3H6BrNO3

Vibrational wavenumbers, cm⁻¹: 39, 60, 87, 134, 173, 295, 357, 397, 406, 538, 648, 709, 801, 805, 923, 935, 939, 1004, 1143, 1205, 1264, 1291, 1295, 1350, 1392, 1432, 1481, 1520, 1682, 1812, 3101, 3134, 3164, 3223, 3546, 3638
Zero-point energy: 275 kJ/mol
Entropy at 298.15 K (vibrations below 60 cm^-1 counted as 60): 403.5 J/(mol K)
Rotational constants (GHz): 4.249, 0.501, 0.494

## CC(=O)NC(=O)CC(=O)c1ccccc1, C11H11NO3

Vibrational wavenumbers, cm⁻¹: 19, 36, 44, 66, 98, 137, 148, 195, 206, 238, 336, 381, 404, 409, 426, 479, 533, 557, 579, 622, 628, 656, 702, 735, 740, 772, 828, 860, 867, 957, 963, 995, 1002, 1016, 1018, 1038, 1048, 1058, 1067, 1107, 1146, 1177, 1203, 1240, 1271, 1298, 1324, 1338, 1359, 1418, 1460, 1481, 1481, 1486, 1524, 1532, 1630, 1648, 1728, 1775, 1793, 3069, 3088, 3146, 3169, 3179, 3186, 3194, 3201, 3210, 3215, 3552
Zero-point energy: 535 kJ/mol
Entropy at 298.15 K (vibrations below 60 cm^-1 counted as 60): 495.5 J/(mol K)
Rotational constants (GHz): 1.141, 0.321, 0.299